**Calculated deprotonation enthalpies (isolated molecules, 298.15 K, machine-learned potential, ±0.6 kcal/mol)**

**CCOC(=O)C(O)F**

ion formed: atom | deprotonation enthalpy (kcal/mol)
CCOC(=O)C([O-])F: O | 347.0
CCOC(=O)[C-](O)F: C | 376.8

**CC(C)(C)C1CC(S(C)(=O)=O)C(=O)O1**

CC(C)(C)C1C[C-](S(C)(=O)=O)C(=O)O1: C | 341.4
[CH2-]S(=O)(=O)C1CC(C(C)(C)C)OC1=O: C | 357.7

**CC(=O)Nc1cccnc1C(N)=O**

CC(=O)Nc1cccnc1C([NH-])=O: N | 349.4
CC(=O)[N-]c1cccnc1C(N)=O: N | 354.3
[CH2-]C(=O)Nc1cccnc1C(N)=O: C | 364.3

**O=Cc1ccc(C(=O)O)nc1**

O=Cc1ccc(C(=O)[O-])nc1: O | 336.9

**NC(=O)CNC(=O)CS**

NC(=O)CNC(=O)C[S-]: S | 333.1
NC(=O)C[N-]C(=O)CS: N | 341.0
[NH-]C(=O)CNC(=O)CS: N | 346.2
NC(=O)CNC(=O)[CH-]S: C | 350.6
NC(=O)[CH-]NC(=O)CS: C | 359.3

**C#CC#Cc1nc(C#N)nn1C(N)OC**

[C-]#CC#Cc1nc(C#N)nn1C(N)OC: C | 344.0

**CS(=O)(=O)CC=CC(=O)N=[N+]=[N-]**

CS(=O)(=O)[CH-]C=CC(=O)N=[N+]=[N-]: C | 327.7
[CH2-]S(=O)(=O)CC=CC(=O)N=[N+]=[N-]: C | 356.2

**C=CC=C(O)C(=O)c1ccc(C(F)(F)F)cc1**

C=CC=C([O-])C(=O)c1ccc(C(F)(F)F)cc1: O | 336.6